## Calculated enthalpies of homolysis (gas phase, 298.15 K, some bonds left out, ±0.02 eV)

### 3-difluoromethylpyridine, FC(F)c1cccnc1

bond	radicals formed	enthalpy of homolysis (eV)
C-H	F[C](F)c1cccnc1 + hydrogen atom, [H]	4.067
C-C	F[CH]F + [c]1cccnc1	4.566
C-H	FC(F)c1[c]nccc1 + hydrogen atom, [H]	4.641
C-F	fluorine atom, [F] + F[CH]c1cccnc1	4.651
C-H	FC(F)c1cc[c]nc1 + hydrogen atom, [H]	4.673
C-H	FC(F)c1[c]ccnc1 + hydrogen atom, [H]	4.891
C-H	FC(F)c1c[c]cnc1 + hydrogen atom, [H]	4.925

### CC(=O)NC(=Nc1nncn1C(F)(F)F)C1CCNC1

bond	radicals formed	enthalpy of homolysis (eV)
C-N	CC(=O)NC(=NC1=NN=C[N]1)C1CCNC1 + F[C](F)F	3.777
C-H	CC(=O)NC(=Nc1nncn1C(F)(F)F)[C]1CCNC1 + hydrogen atom, [H]	3.822
C-C	methyl radical, [CH3] + O=[C]NC(=Nc1nncn1C(F)(F)F)C1CCNC1	3.913
C-H	CC(=O)NC(=Nc1nncn1C(F)(F)F)C1[CH]NCC1 + hydrogen atom, [H]	3.919
N-H	CC(=O)NC(=Nc1nncn1C(F)(F)F)C1CC[N]C1 + hydrogen atom, [H]	4.004
C-H	CC(=O)NC(=Nc1nncn1C(F)(F)F)C1C[CH]NC1 + hydrogen atom, [H]	4.027
C-N	acetyl radical, C[C]=O + [NH]C(=Nc1nncn1C(F)(F)F)C1CCNC1	4.038
C-H	[CH2]C(=O)NC(=Nc1nncn1C(F)(F)F)C1CCNC1 + hydrogen atom, [H]	4.243
C-H	CC(=O)NC(=Nc1nncn1C(F)(F)F)C1[CH]CNC1 + hydrogen atom, [H]	4.268
C-C	CC(=O)N[C]=Nc1nncn1C(F)(F)F + [CH]1CCNC1	4.297
N-H	CC(=O)[N]C(=Nc1nncn1C(F)(F)F)C1CCNC1 + hydrogen atom, [H]	4.707
C-N	CC(=O)NC(=[N])C1CCNC1 + FC(F)(F)n1[c]nnc1	4.781
C-N	CC([NH])=O + FC(F)(F)n1cnnc1N=[C]C1CCNC1	4.826
C-H	CC(=O)NC(=Nc1nn[c]n1C(F)(F)F)C1CCNC1 + hydrogen atom, [H]	5.183
C-F	CC(=O)NC(=Nc1nncn1[C](F)F)C1CCNC1 + fluorine atom, [F]	5.433

### CSCOC(=O)C(N)C(C)=O

bond	radicals formed	enthalpy of homolysis (eV)
C-C	CSCOC(=O)[CH]N + acetyl radical, C[C]=O	2.742
C-H	CSCOC(=O)[C](N)C(C)=O + hydrogen atom, [H]	3.049
C-S	C[S] + [CH2]OC(=O)C(N)C(C)=O	3.140
C-S	methyl radical, [CH3] + CC(=O)C(N)C(=O)OC[S]	3.200
C-N	CSCOC(=O)[CH]C(C)=O + amino radical, [NH2]	3.422
C-C	CSCOC(=O)C(N)[C]=O + methyl radical, [CH3]	3.698
C-H	CS[CH]OC(=O)C(N)C(C)=O + hydrogen atom, [H]	4.106
C-H	[CH2]SCOC(=O)C(N)C(C)=O + hydrogen atom, [H]	4.114
C-H	[CH2]C(=O)C(N)C(=O)OCSC + hydrogen atom, [H]	4.161
C-O	CSC[O] + CC(=O)C(N)[C]=O	4.227
N-H	CSCOC(=O)C([NH])C(C)=O + hydrogen atom, [H]	4.348

### Cc1cnc(-c2ccccc2)nc1

bond	radicals formed	enthalpy of homolysis (eV)
C-H	[CH2]c1cnc(-c2ccccc2)nc1 + hydrogen atom, [H]	3.868
C-H	Cc1[c]nc(-c2ccccc2)nc1 + hydrogen atom, [H]	4.573
C-C	methyl radical, [CH3] + [c]1cnc(-c2ccccc2)nc1	4.586
C-H	Cc1cnc(-c2c[c]ccc2)nc1 + hydrogen atom, [H]	4.883
C-H	Cc1cnc(-c2cc[c]cc2)nc1 + hydrogen atom, [H]	4.888
C-H	Cc1cnc(-c2[c]cccc2)nc1 + hydrogen atom, [H]	4.936
C-C	Cc1cn[c]nc1 + phenyl radical, [c]1ccccc1	5.105